Distorted molecules: calculated positions (Å) and forces (eV/Å, ±0.009); atoms in the order of the SMILES, hydrogens last

FC/C=C/C(F)F:

Energy above the relaxed shape: 0.285 eV

Positions:
F1 2.174 -0.603 -1.068
C2 1.838 -0.574 0.315
C3 0.476 -0.167 0.518
C4 -0.387 0.168 -0.475
C5 -1.799 0.622 -0.166
F6 -2.666 -0.227 -0.856
F7 -2.008 1.829 -0.636
H8 2.528 0.096 0.857
H9 1.957 -1.616 0.737
H10 0.086 -0.154 1.513
H11 -0.101 0.146 -1.505
H12 -2.073 0.560 0.833

Forces:
F1 -0.237 0.086 1.557
C2 1.721 -1.442 -0.344
C3 -2.681 0.957 -1.690
C4 0.181 0.012 1.700
C5 1.111 -2.353 -2.214
F6 0.270 0.413 0.340
F7 -0.311 1.563 -0.451
H8 -0.064 -0.280 -0.492
H9 0.187 0.976 -0.612
H10 0.110 0.013 0.672
H11 0.086 0.052 -0.406
H12 -0.374 0.005 1.940

C=C(/C=C/c1ccc(C#N)cc1)c1ccncc1:

Energy above the relaxed shape: 7.107 eV

Positions:
C1 0.315 1.259 3.373
C2 0.218 0.455 2.323
C3 -0.131 1.147 0.893
C4 -0.002 0.234 -0.246
C5 -0.060 0.819 -1.621
C6 -0.195 -0.216 -2.668
C7 -0.266 0.347 -3.981
C8 -0.312 1.678 -4.141
C9 -0.395 2.188 -5.562
N10 -0.586 2.614 -6.681
C11 -0.055 2.566 -3.234
C12 0.156 2.183 -1.966
C13 0.264 -1.008 2.320
C14 1.173 -1.805 3.159
C15 1.030 -2.982 3.313
N16 0.086 -3.871 2.929
C17 -0.881 -3.143 2.283
C18 -0.922 -1.942 1.911
H19 0.454 2.317 3.319
H20 0.363 0.838 4.333
H21 0.148 2.071 0.931
H22 0.122 -0.779 -0.148
H23 -0.388 -1.123 -2.487
H24 -0.521 -0.296 -4.696
H25 0.047 3.713 -3.358
H26 0.108 2.879 -1.103
H27 2.034 -1.212 3.477
H28 1.907 -3.582 3.910
H29 -1.857 -3.836 2.064
H30 -1.643 -1.475 1.506

Forces:
C1 0.548 -0.237 0.224
C2 -1.469 0.980 -4.166
C3 1.612 -10.884 0.048
C4 -0.961 7.383 1.663
C5 0.862 -3.196 -0.597
C6 1.346 11.057 -1.494
C7 -0.199 -1.735 4.911
C8 0.093 -0.064 -7.294
C9 -1.308 1.148 -3.163
N10 0.965 -1.798 4.677
C11 1.366 6.596 2.935
C12 -1.485 -1.887 3.724
C13 -2.462 -4.306 2.099
C14 0.759 16.406 -4.045
C15 2.252 -16.769 4.136
N16 -0.747 2.825 -0.562
C17 -3.061 -10.425 1.242
C18 8.101 7.229 1.875
H19 -0.452 0.472 -0.328
H20 0.327 -0.463 1.207
H21 0.682 5.762 -0.499
H22 -0.069 -2.132 0.379
H23 -1.096 -6.869 1.458
H24 -0.602 -2.164 -3.252
H25 -0.449 -2.189 -0.604
H26 0.646 -0.240 -0.922
H27 -0.142 -0.562 0.366
H28 -2.003 1.546 -1.274
H29 2.316 1.731 0.330
H30 -5.371 2.781 -3.074

C=CNC(=O)NC#CC:

Energy above the relaxed shape: 0.936 eV

Positions:
C1 0.073 -3.108 0.730
C2 -0.333 -2.057 1.383
N3 -0.350 -0.757 0.954
C4 -0.790 0.267 1.657
O5 -1.263 0.178 2.723
N6 -0.668 1.521 0.996
C7 -0.158 1.718 -0.279
C8 0.293 1.750 -1.369
C9 0.974 1.935 -2.629
H10 0.543 -3.090 -0.286
H11 0.137 -4.032 1.266
H12 -0.823 -2.129 2.360
H13 0.025 -0.665 0.011
H14 -0.948 2.316 1.523
H15 1.067 3.044 -2.946
H16 0.220 1.628 -3.465
H17 1.793 1.402 -2.705

Forces:
C1 1.601 -1.206 -1.864
C2 -1.678 0.911 2.342
N3 1.571 -1.642 -3.227
C4 0.574 2.341 -2.510
O5 -1.467 0.064 3.559
N6 0.600 -0.569 -1.385
C7 -1.579 -0.741 4.107
C8 1.207 0.649 -1.879
C9 -6.092 3.624 -2.520
H10 -0.541 0.159 1.036
H11 -0.277 -0.374 -0.042
H12 0.493 -0.240 -0.208
H13 -0.232 0.721 0.477
H14 -0.193 0.270 0.313
H15 0.412 -1.680 1.084
H16 1.410 0.004 1.213
H17 4.188 -2.290 -0.497

CC[C@H](O)OC:

Energy above the relaxed shape: 2.855 eV

Positions:
C1 1.128 -1.693 0.440
C2 0.240 -0.823 1.114
C3 -0.011 0.527 0.263
O4 -0.994 1.333 1.160
O5 -0.602 0.246 -0.892
C6 -0.737 1.265 -1.684
H7 2.099 -1.144 0.329
H8 1.398 -2.636 1.011
H9 0.937 -2.045 -0.688
H10 -0.794 -1.293 1.148
H11 0.540 -0.579 2.254
H12 0.831 0.927 0.313
H13 -1.840 0.889 1.466
H14 -1.192 2.004 -1.177
H15 0.249 1.679 -1.917
H16 -1.116 1.050 -2.754

Forces:
C1 4.296 -3.126 -2.986
C2 -4.212 2.237 1.721
C3 -9.120 -5.563 5.564
O4 0.686 -0.128 -0.669
O5 0.317 -5.068 1.364
C6 1.886 2.096 -5.902
H7 -0.341 -0.585 0.069
H8 -0.467 1.055 -0.606
H9 -0.339 0.951 2.580
H10 0.978 0.531 0.291
H11 -0.511 -0.303 -2.819
H12 6.895 4.895 -0.447
H13 2.045 0.012 -1.145
H14 -2.401 2.847 1.010
H15 0.397 0.237 -0.144
H16 -0.105 -0.087 2.120